Reaction enthalpies from bond strengths, computed (gas phase, 298.15 K, bond dissociation enthalpies in kJ/mol, from a machine-learned potential, ±2 kJ/mol):

C#CN1CC(SC)CC1=O + Cl (hydrogen chloride) -> C#CCl (chloroacetylene) + CSC1CNC(=O)C1
Broken: C-N in C#CN1CC(SC)CC1=O 514, Cl-H in Cl (hydrogen chloride) 431
Formed: C-Cl in C#CCl (chloroacetylene) 459, N-H in CSC1CNC(=O)C1 450
ΔH = 945 - 909 = 36 kJ/mol

FC(F)COCOCS + F (hydrogen fluoride) -> FCC(F)F + OCOCS
Broken: C-O in FC(F)COCOCS 354, F-H in F (hydrogen fluoride) 570
Formed: C-F in FCC(F)F 466, O-H in OCOCS 438
ΔH = 924 - 904 = 20 kJ/mol

CCC1CCCC(SC)N1 + Cl (hydrogen chloride) -> CCC1CCCC(Cl)N1 + CS (methanethiol)
Broken: C-S in CCC1CCCC(SC)N1 282, Cl-H in Cl (hydrogen chloride) 431
Formed: C-Cl in CCC1CCCC(Cl)N1 350, S-H in CS (methanethiol) 360
ΔH = 713 - 710 = 3 kJ/mol

C#CCC(C)(C)C#C + Cl (hydrogen chloride) -> C#CC(C)(C)CCl + C#C (acetylene)
Broken: C-C in C#CCC(C)(C)C#C 531, Cl-H in Cl (hydrogen chloride) 431
Formed: C-Cl in C#CC(C)(C)CCl 360, C-H in C#C (acetylene) 557
ΔH = 962 - 917 = 45 kJ/mol